# Calculated geometry (gas phase, Å, at the energy minimum)

## c1nnc(C[C@H]2CCSc3nn[nH]c3C2)[nH]1, C9H12N6S

28
C9H12N6S
N -0.61 -2.19 -2.72
H -2.74 -0.31 0.40
H 1.74 -0.94 0.22
C 0.04 0.03 1.14
N 1.59 2.77 -0.31
C -1.21 -0.31 1.96
C -0.26 1.09 0.06
H -3.26 -0.92 1.96
N 2.75 1.76 -1.87
C -2.43 -0.91 1.26
H 1.07 -1.08 -2.29
N 0.33 -1.65 -1.92
H -0.91 -0.99 2.76
H 0.75 0.48 1.85
S -2.28 -2.63 0.71
H 1.28 3.45 0.36
C -0.02 -1.75 -0.62
C 2.68 2.83 -1.12
C 0.97 1.59 -0.62
N -1.57 -2.63 -1.96
H 0.81 -1.97 1.30
H -0.92 0.67 -0.70
H -0.78 1.93 0.51
C -1.24 -2.37 -0.66
C 0.73 -1.20 0.53
N 1.66 0.98 -1.55
H -1.55 0.62 2.45
H 3.38 3.64 -1.13

Rotational constants (GHz): 0.929, 0.350, 0.276

## CN(Cc1ccc(F)cc1)C(=O)CN, C10H13FN2O

27
C10H13FN2O
C 0.06 1.90 0.93
C -1.36 -0.66 -0.13
H 4.21 -0.19 1.89
O 1.85 -1.22 1.14
N 4.11 0.33 1.03
H 2.72 1.54 0.08
H -4.16 -0.05 -1.96
H 0.35 -1.74 -0.85
H -0.38 -1.33 1.66
F -2.95 -1.32 -3.86
C -2.63 -0.19 -0.45
C -0.63 -1.37 -1.09
H -0.43 2.02 -0.04
H -0.62 -2.14 -3.11
C -1.17 -1.59 -2.36
C 1.64 -0.01 1.10
C 2.81 0.97 1.00
N 0.39 0.51 1.17
H 0.95 2.52 0.95
C -2.43 -1.10 -2.64
C -3.18 -0.41 -1.71
H 4.15 -0.36 0.30
H -3.20 0.35 0.30
H 2.75 1.69 1.82
C -0.75 -0.41 1.23
H -1.49 0.03 1.89
H -0.62 2.25 1.70

Rotational constants (GHz): 1.485, 0.327, 0.299